Dissociation curves of N#CCC#N and CN(C)C, H···N (calculated, isolated molecules, molecules kept rigid in the shapes that they have in contact, zero with the same shapes far apart, ±0.1 kcal/mol)

distance (Å): interaction energy (kcal/mol)
- 1.72: -3.8
- 1.92: -7.0
- 2.12: -7.8
- 2.32: -7.4
- 2.52: -6.5
- 2.82: -5.1
- 3.12: -3.9
- 3.62: -2.5
- 4.12: -1.6
- 5.12: -0.7
- 6.12: -0.4
- 8.12: -0.1